Computed reaction energies (isolated molecules, 298.15 K, machine-learned potential, ±3 kJ/mol):

reaction: ΔH (kJ/mol), Gibbs energy of reaction (kJ/mol)
CP(C)c1cccc(P(C)(C)=O)c1 + ClCl -> CP(C)c1cccc(P(C)(=O)CCl)c1 + Cl: -102.1, -98.9